Computed conformers of OC/C=C/C=C\c1ccc(C(F)(F)F)cc1 (isolated molecules, atoms numbered as in the SMILES, hydrogens last, ±0.1 kcal/mol)

| conformer | shape | ΔE (kcal/mol) |
| --- | --- | --- |
| 1 | H17-O1-C2-C3 -66°; O1-C2-C3-C4 -3°; C3-C4-C5-C6 176°; C5-C6-C7-C8 142°; C9-C10-C11-F12 140° | 0.00 |
| 2 | H17-O1-C2-C3 -170°; O1-C2-C3-C4 -126°; C3-C4-C5-C6 -176°; C5-C6-C7-C8 41°; C9-C10-C11-F12 44° | 0.89 |
| 3 | H17-O1-C2-C3 63°; O1-C2-C3-C4 116°; C3-C4-C5-C6 -177°; C5-C6-C7-C8 41°; C9-C10-C11-F12 -23° | 1.35 |
| 4 | H17-O1-C2-C3 -57°; O1-C2-C3-C4 123°; C3-C4-C5-C6 -42°; C5-C6-C7-C8 137°; C9-C10-C11-F12 -35° | 3.74 |
| 5 | H17-O1-C2-C3 -66°; O1-C2-C3-C4 -4°; C3-C4-C5-C6 42°; C5-C6-C7-C8 45°; C9-C10-C11-F12 154° | 3.80 |